# Bonds broken and formed, calculated (isolated molecules, 298.15 K, bond dissociation enthalpies in kcal/mol, machine-learned potential, ±0.6 kcal/mol)

CC(=O)NN1CCC(C(C)C)CC1=O + hydrogen ([H][H]) -> methane (C) + CCC1CCN(NC(C)=O)C(=O)C1: ΔH -12.0 kcal/mol
  broken: C-C in CC(=O)NN1CCC(C(C)C)CC1=O 87.5, H-H in hydrogen ([H][H]) 104.1
  formed: C-H in methane (C) 104.7, C-H in CCC1CCN(NC(C)=O)C(=O)C1 98.9

CC(=O)NN1CCC(C)CC1=O + chlorine (ClCl) -> CC1CCN(NC(=O)CCl)C(=O)C1 + hydrogen chloride (Cl): ΔH -25.3 kcal/mol
  broken: C-H in CC(=O)NN1CCC(C)CC1=O 98.4, Cl-Cl in chlorine (ClCl) 57.8
  formed: C-Cl in CC1CCN(NC(=O)CCl)C(=O)C1 78.5, H-Cl in hydrogen chloride (Cl) 103.0

CC(=O)NN1CCC(C2CC2)CC1=O + hydrogen chloride (Cl) -> chloromethane (CCl) + O=CNN1CCC(C2CC2)CC1=O: ΔH 14.3 kcal/mol
  broken: C-C in CC(=O)NN1CCC(C2CC2)CC1=O 89.5, Cl-H in hydrogen chloride (Cl) 103.0
  formed: C-Cl in chloromethane (CCl) 83.6, C-H in O=CNN1CCC(C2CC2)CC1=O 94.6

CC(=O)NN1CCC(N)CC1=O + hydrogen chloride (Cl) -> CC(=O)NN1CCC(N)C(Cl)C1=O + hydrogen ([H][H]): ΔH 17.2 kcal/mol
  broken: C-H in CC(=O)NN1CCC(N)CC1=O 95.8, Cl-H in hydrogen chloride (Cl) 103.0
  formed: C-Cl in CC(=O)NN1CCC(N)C(Cl)C1=O 77.5, H-H in hydrogen ([H][H]) 104.1